## Bond dissociation enthalpy by substituent (calculated, gas phase, 298.15 K, machine-learned potential, ±2 kJ/mol)

substituent	molecule	product	bond dissociation enthalpy (kJ/mol)
acetamido	CC(=O)NCC(=O)C[N+](=O)[O-]	[CH2]NC(C)=O + O=[C]C[N+](=O)[O-]	338.6
isopropyl	CC(C)CC(=O)C[N+](=O)[O-]	[CH2]C(C)C + O=[C]C[N+](=O)[O-]	362.8
tert-butyl	CC(C)(C)CC(=O)C[N+](=O)[O-]	[CH2]C(C)(C)C + O=[C]C[N+](=O)[O-]	360.1
cyclopropyl	O=C(CC1CC1)C[N+](=O)[O-]	O=[C]C[N+](=O)[O-] + [CH2]C1CC1	348.2
benzyl	O=C(CCc1ccccc1)C[N+](=O)[O-]	O=[C]C[N+](=O)[O-] + [CH2]Cc1ccccc1	364.8